# Computed reaction thermochemistry (gas phase, 298.15 K, ±0.7 kcal/mol)

reaction,reaction enthalpy (kcal/mol),Gibbs energy of reaction (kcal/mol)
CP(C)C1(S)CC1[N+](=O)[O-] + [H][H] (hydrogen) ⇌ CP(C)C(S)CC[N+](=O)[O-],-35.7,-27.7
CP(C)C1(S)CCC(F)(S)OC1(O)S(C)(=O)=O + ClCl (chlorine) ⇌ CP(C)C1(S)CC(Cl)C(F)(S)OC1(O)S(C)(=O)=O + Cl (hydrogen chloride),-26.1,-25.4
CP(C)C1(S)CCCCC1 + ClCl (chlorine) ⇌ CP(C)C1(S)CCCC(Cl)C1 + Cl (hydrogen chloride),-32.2,-31.7